**Computed reaction enthalpies from bond strengths (gas phase, 298.15 K, bond dissociation enthalpies in kcal/mol, from a machine-learned potential, ±0.5 kcal/mol)**

C[N+](C)([O-])CCCC#N + hydrogen peroxide, OO -> water, O + C[N+](C)([O-])CCC(O)C#N: ΔH -67.7 kcal/mol
  broken: H-C in C[N+](C)([O-])CCCC#N 93.1, O-O in hydrogen peroxide, OO 50.1
  formed: H-O in water, O 118.6, C-O in C[N+](C)([O-])CCC(O)C#N 92.3